Conformers of CS/C=N/C(=O)CC=O (calculated, isolated molecules, atoms numbered as in the SMILES, hydrogens last, ±0.4 kJ/mol)

conformer: shape | energy above the lowest (kJ/mol)
- 1: C1-S2-C3-N4 1°; C3-N4-C5-O6 41°; N4-C5-C7-C8 73°; C5-C7-C8-O9 5° | 0.0
- 2: C1-S2-C3-N4 -2°; C3-N4-C5-O6 -30°; N4-C5-C7-C8 180°; C5-C7-C8-O9 135° | 0.0
- 3: C1-S2-C3-N4 -2°; C3-N4-C5-O6 -27°; N4-C5-C7-C8 59°; C5-C7-C8-O9 129° | 1.1
- 4: C1-S2-C3-N4 -2°; C3-N4-C5-O6 -30°; N4-C5-C7-C8 45°; C5-C7-C8-O9 -132° | 1.6